Distorted molecules, calculated positions (Å) and forces (eV/Å, ±0.009). Atoms in the order of the SMILES, hydrogens last

## CC#CC/C(=N\C)c1ccccc1

Energy above the relaxed shape: 2.169 eV

Positions:
C1 1.976 -1.997 3.145
C2 1.023 -1.878 2.017
C3 0.356 -1.810 1.039
C4 -0.505 -1.619 -0.086
C5 -0.056 -0.396 -0.966
N6 0.877 -0.467 -1.898
C7 1.448 -1.616 -2.169
C8 -0.695 0.870 -0.629
C9 -1.330 1.046 0.475
C10 -1.887 2.376 0.834
C11 -1.867 3.363 -0.128
C12 -1.272 3.202 -1.260
C13 -0.701 1.934 -1.590
H14 2.762 -2.770 2.970
H15 2.473 -1.054 3.347
H16 1.445 -2.207 3.970
H17 -0.358 -2.494 -0.793
H18 -1.486 -1.493 0.178
H19 1.852 -2.103 -1.396
H20 0.858 -2.332 -2.712
H21 2.316 -1.481 -2.898
H22 -1.340 0.326 1.294
H23 -2.370 2.412 1.801
H24 -2.399 4.264 0.232
H25 -1.235 3.994 -2.032
H26 -0.175 1.757 -2.588

Forces:
C1 1.627 0.370 -3.091
C2 2.209 -0.275 1.910
C3 -0.903 0.282 -0.759
C4 2.903 -0.561 -3.428
C5 1.802 -1.194 -0.803
N6 -4.934 5.231 2.992
C7 3.202 -2.776 -5.127
C8 2.049 0.549 -5.954
C9 -3.147 3.417 6.559
C10 0.764 -3.753 -0.880
C11 -3.327 1.700 6.542
C12 3.094 -1.839 -6.412
C13 0.771 0.621 -0.678
H14 -0.788 0.578 0.060
H15 0.116 0.172 -0.245
H16 -1.705 -1.072 3.103
H17 -0.643 0.702 0.915
H18 -2.419 0.034 0.578
H19 1.468 -1.953 3.321
H20 -0.880 -0.398 -0.212
H21 -0.852 0.034 0.827
H22 -0.051 -0.026 -0.380
H23 -0.023 0.514 -0.150
H24 0.585 -0.139 -0.885
H25 -0.054 -0.558 0.586
H26 -0.866 0.339 1.616

## COC(=O)CN=[N+]=[N-]

Energy above the relaxed shape: 4.826 eV

Positions:
C1 -0.919 -2.012 -0.101
O2 -0.506 -1.014 0.639
C3 0.033 -0.219 -0.089
O4 0.055 -0.011 -1.243
C5 0.530 0.962 0.778
N6 1.468 1.660 0.297
N7 1.055 2.381 -0.536
N8 0.743 3.368 -1.337
H9 -1.749 -2.628 0.444
H10 -1.628 -1.719 -0.937
H11 -0.372 -2.689 -0.829
H12 1.179 0.467 1.671
H13 -0.350 1.410 1.297

Forces:
C1 -7.484 -7.007 -4.058
O2 -0.917 -3.843 4.306
C3 3.867 9.961 0.273
O4 -0.035 -1.475 -3.634
C5 -3.212 -8.433 8.571
N6 6.051 3.522 -2.227
N7 -2.674 11.821 -9.827
N8 2.334 -7.564 5.848
H9 2.231 0.657 -0.268
H10 0.557 0.916 0.832
H11 1.093 0.897 2.022
H12 -2.310 0.294 -1.168
H13 0.501 0.255 -0.670

## COOC(=O)CC1CC1

Energy above the relaxed shape: 1.332 eV

Positions:
C1 -1.549 1.902 2.336
O2 -1.848 2.338 0.864
O3 -1.583 1.205 0.089
C4 -0.367 1.158 -0.360
O5 0.506 1.905 -0.049
C6 -0.183 -0.032 -1.321
C7 1.155 -0.726 -1.053
C8 1.323 -2.183 -1.349
C9 1.157 -1.810 -0.002
H10 -1.798 2.926 2.722
H11 -0.492 1.781 2.410
H12 -2.146 1.162 2.523
H13 -0.116 0.431 -2.322
H14 -1.024 -0.656 -1.165
H15 1.994 -0.176 -1.056
H16 2.271 -2.479 -1.697
H17 0.437 -2.676 -1.903
H18 2.009 -1.842 0.709
H19 0.211 -2.043 0.554

Forces:
C1 2.147 7.287 -3.797
O2 0.458 -0.296 2.609
O3 -2.467 -1.103 -0.249
C4 2.285 -0.971 -1.144
O5 0.819 0.775 0.237
C6 1.663 1.528 0.159
C7 -3.510 -1.827 0.846
C8 -2.242 -1.277 -3.721
C9 -0.540 0.547 4.368
H10 -0.043 -1.386 0.530
H11 0.567 -0.553 0.072
H12 -3.245 -4.098 1.449
H13 -0.563 -0.392 0.263
H14 -0.679 -0.902 -0.433
H15 2.542 2.086 -0.232
H16 0.861 -0.441 -0.367
H17 1.648 0.735 1.014
H18 -0.537 -0.011 -0.766
H19 0.833 0.300 -0.840